**Effects of one substituent (calculated, gas phase, 298.15 K, ±2 kJ/mol)**

**Addition of water to the C≡N bond with O**

substituent: molecule; product; reaction enthalpy (kJ/mol)
4-pyridyl: N#CC(O)(CCO)Cc1ccncc1; NC(=O)C(O)(CCO)Cc1ccncc1; -100
amino: N#CC(O)(CN)CCO; NCC(O)(CCO)C(N)=O; -97
H: CC(O)(C#N)CCO; CC(O)(CCO)C(N)=O; -93
mercapto: N#CC(O)(CS)CCO; NC(=O)C(O)(CS)CCO; -91
cyclobutyl: N#CC(O)(CCO)CC1CCC1; NC(=O)C(O)(CCO)CC1CCC1; -89
2-thienyl: N#CC(O)(CCO)Cc1cccs1; NC(=O)C(O)(CCO)Cc1cccs1; -87

**Bond dissociation enthalpy**

substituent: molecule; product; bond dissociation enthalpy (kJ/mol)
vinyl: C=CCCc1cccc(C(F)(F)F)c1; C=C[CH]Cc1cccc(C(F)(F)F)c1 + [H]; 360
ethynyl: C#CCCc1cccc(C(F)(F)F)c1; C#C[CH]Cc1cccc(C(F)(F)F)c1 + [H]; 374
phenyl: FC(F)(F)c1cccc(CCc2ccccc2)c1; FC(F)(F)c1cccc(C[CH]c2ccccc2)c1 + [H]; 377
formyl: O=CCCc1cccc(C(F)(F)F)c1; O=C[CH]Cc1cccc(C(F)(F)F)c1 + [H]; 380
dimethylamino: CN(C)CCc1cccc(C(F)(F)F)c1; CN(C)[CH]Cc1cccc(C(F)(F)F)c1 + [H]; 383
amino: NCCc1cccc(C(F)(F)F)c1; N[CH]Cc1cccc(C(F)(F)F)c1 + [H]; 385
acetyl: CC(=O)CCc1cccc(C(F)(F)F)c1; CC(=O)[CH]Cc1cccc(C(F)(F)F)c1 + [H]; 386
methylthio: CSCCc1cccc(C(F)(F)F)c1; CS[CH]Cc1cccc(C(F)(F)F)c1 + [H]; 389
cyano: N#CCCc1cccc(C(F)(F)F)c1; N#C[CH]Cc1cccc(C(F)(F)F)c1 + [H]; 392
mercapto: FC(F)(F)c1cccc(CCS)c1; FC(F)(F)c1cccc(C[CH]S)c1 + [H]; 393
acetamido: CC(=O)NCCc1cccc(C(F)(F)F)c1; CC(=O)N[CH]Cc1cccc(C(F)(F)F)c1 + [H]; 394
carboxy: O=C(O)CCc1cccc(C(F)(F)F)c1; O=C(O)[CH]Cc1cccc(C(F)(F)F)c1 + [H]; 395
methoxycarbonyl: COC(=O)CCc1cccc(C(F)(F)F)c1; COC(=O)[CH]Cc1cccc(C(F)(F)F)c1 + [H]; 396
carbamoyl: NC(=O)CCc1cccc(C(F)(F)F)c1; NC(=O)[CH]Cc1cccc(C(F)(F)F)c1 + [H]; 397
methoxy: COCCc1cccc(C(F)(F)F)c1; CO[CH]Cc1cccc(C(F)(F)F)c1 + [H]; 398
hydroxy: OCCc1cccc(C(F)(F)F)c1; O[CH]Cc1cccc(C(F)(F)F)c1 + [H]; 400
nitro: O=[N+]([O-])CCc1cccc(C(F)(F)F)c1; O=[N+]([O-])[CH]Cc1cccc(C(F)(F)F)c1 + [H]; 407
cyclopropyl: FC(F)(F)c1cccc(CCC2CC2)c1; FC(F)(F)c1cccc(C[CH]C2CC2)c1 + [H]; 408
chloro: FC(F)(F)c1cccc(CCCl)c1; FC(F)(F)c1cccc(C[CH]Cl)c1 + [H]; 410
acetoxy: CC(=O)OCCc1cccc(C(F)(F)F)c1; CC(=O)O[CH]Cc1cccc(C(F)(F)F)c1 + [H]; 411
bromo: FC(F)(F)c1cccc(CCBr)c1; FC(F)(F)c1cccc(C[CH]Br)c1 + [H]; 415
methyl: CCCc1cccc(C(F)(F)F)c1; C[CH]Cc1cccc(C(F)(F)F)c1 + [H]; 415
ethyl: CCCCc1cccc(C(F)(F)F)c1; CC[CH]Cc1cccc(C(F)(F)F)c1 + [H]; 416
isopropyl: CC(C)CCc1cccc(C(F)(F)F)c1; CC(C)[CH]Cc1cccc(C(F)(F)F)c1 + [H]; 416
aminomethyl: NCCCc1cccc(C(F)(F)F)c1; NC[CH]Cc1cccc(C(F)(F)F)c1 + [H]; 416
tert-butyl: CC(C)(C)CCc1cccc(C(F)(F)F)c1; CC(C)(C)[CH]Cc1cccc(C(F)(F)F)c1 + [H]; 417
fluoro: FCCc1cccc(C(F)(F)F)c1; F[CH]Cc1cccc(C(F)(F)F)c1 + [H]; 418
hydroxymethyl: OCCCc1cccc(C(F)(F)F)c1; OC[CH]Cc1cccc(C(F)(F)F)c1 + [H]; 419
methylsulfonyl: CS(=O)(=O)CCc1cccc(C(F)(F)F)c1; CS(=O)(=O)[CH]Cc1cccc(C(F)(F)F)c1 + [H]; 420
H: CCc1cccc(C(F)(F)F)c1; [CH2]Cc1cccc(C(F)(F)F)c1 + [H]; 426
trifluoromethyl: FC(F)(F)CCc1cccc(C(F)(F)F)c1; FC(F)(F)[CH]Cc1cccc(C(F)(F)F)c1 + [H]; 430

**Deprotonation enthalpy**

substituent: molecule; product; deprotonation enthalpy (kJ/mol)
carboxy: N#CC(NC(=O)c1ccccc1)C(=O)O; N#CC([N-]C(=O)c1ccccc1)C(=O)O; 1339
methylsulfonyl: CS(=O)(=O)C(C#N)NC(=O)c1ccccc1; CS(=O)(=O)C(C#N)[N-]C(=O)c1ccccc1; 1357
nitro: N#CC(NC(=O)c1ccccc1)[N+](=O)[O-]; N#CC([N-]C(=O)c1ccccc1)[N+](=O)[O-]; 1359
cyano: N#CC(C#N)NC(=O)c1ccccc1; N#CC(C#N)[N-]C(=O)c1ccccc1; 1360
bromo: N#CC(Br)NC(=O)c1ccccc1; N#CC(Br)[N-]C(=O)c1ccccc1; 1363
chloro: N#CC(Cl)NC(=O)c1ccccc1; N#CC(Cl)[N-]C(=O)c1ccccc1; 1372
carbamoyl: N#CC(NC(=O)c1ccccc1)C(N)=O; N#CC([N-]C(=O)c1ccccc1)C(N)=O; 1374
trifluoromethyl: N#CC(NC(=O)c1ccccc1)C(F)(F)F; N#CC([N-]C(=O)c1ccccc1)C(F)(F)F; 1378
hydroxymethyl: N#CC(CO)NC(=O)c1ccccc1; N#CC(CO)[N-]C(=O)c1ccccc1; 1383
formyl: N#CC(C=O)NC(=O)c1ccccc1; N#CC(C=O)[N-]C(=O)c1ccccc1; 1383
mercapto: N#CC(S)NC(=O)c1ccccc1; N#CC(S)[N-]C(=O)c1ccccc1; 1384
acetamido: CC(=O)NC(C#N)NC(=O)c1ccccc1; CC(=O)NC(C#N)[N-]C(=O)c1ccccc1; 1385
fluoro: N#CC(F)NC(=O)c1ccccc1; N#CC(F)[N-]C(=O)c1ccccc1; 1387
hydroxy: N#CC(O)NC(=O)c1ccccc1; N#CC(O)[N-]C(=O)c1ccccc1; 1388
acetyl: CC(=O)C(C#N)NC(=O)c1ccccc1; CC(=O)C(C#N)[N-]C(=O)c1ccccc1; 1392
acetoxy: CC(=O)OC(C#N)NC(=O)c1ccccc1; CC(=O)OC(C#N)[N-]C(=O)c1ccccc1; 1395
methylthio: CSC(C#N)NC(=O)c1ccccc1; CSC(C#N)[N-]C(=O)c1ccccc1; 1395
ethynyl: C#CC(C#N)NC(=O)c1ccccc1; C#CC(C#N)[N-]C(=O)c1ccccc1; 1400
methoxycarbonyl: COC(=O)C(C#N)NC(=O)c1ccccc1; COC(=O)C(C#N)[N-]C(=O)c1ccccc1; 1401
amino: N#CC(N)NC(=O)c1ccccc1; N#CC(N)[N-]C(=O)c1ccccc1; 1402
methoxy: COC(C#N)NC(=O)c1ccccc1; COC(C#N)[N-]C(=O)c1ccccc1; 1403
phenyl: N#CC(NC(=O)c1ccccc1)c1ccccc1; N#CC([N-]C(=O)c1ccccc1)c1ccccc1; 1405
aminomethyl: N#CC(CN)NC(=O)c1ccccc1; N#CC(CN)[N-]C(=O)c1ccccc1; 1408
vinyl: C=CC(C#N)NC(=O)c1ccccc1; C=CC(C#N)[N-]C(=O)c1ccccc1; 1409
dimethylamino: CN(C)C(C#N)NC(=O)c1ccccc1; CN(C)C(C#N)[N-]C(=O)c1ccccc1; 1410
H: N#CCNC(=O)c1ccccc1; N#CC[N-]C(=O)c1ccccc1; 1412
cyclopropyl: N#CC(NC(=O)c1ccccc1)C1CC1; N#CC([N-]C(=O)c1ccccc1)C1CC1; 1413
tert-butyl: CC(C)(C)C(C#N)NC(=O)c1ccccc1; CC(C)(C)C(C#N)[N-]C(=O)c1ccccc1; 1415
isopropyl: CC(C)C(C#N)NC(=O)c1ccccc1; CC(C)C(C#N)[N-]C(=O)c1ccccc1; 1415
methyl: CC(C#N)NC(=O)c1ccccc1; CC(C#N)[N-]C(=O)c1ccccc1; 1415
ethyl: CCC(C#N)NC(=O)c1ccccc1; CCC(C#N)[N-]C(=O)c1ccccc1; 1416